Computed positions (Å) and forces (eV/Å, ±0.009), distorted molecules. Atoms in the order of the SMILES, hydrogens last

## O=C(Cl)C[N+](=O)[O-]

Energy above the relaxed shape: 0.904 eV

Positions:
O1 0.293 1.349 -1.370
C2 0.873 0.824 -0.513
Cl3 2.459 0.945 -0.012
C4 0.222 -0.249 0.442
N5 -1.233 -0.507 0.086
O6 -2.180 0.232 0.621
O7 -1.429 -1.358 -0.707
H8 0.142 0.032 1.494
H9 0.818 -1.309 0.258

Forces:
O1 -0.435 1.338 -1.792
C2 -2.129 -2.713 2.619
Cl3 2.268 0.760 0.077
C4 0.193 -2.018 -0.564
N5 -1.855 3.368 2.027
O6 3.415 -1.993 -1.239
O7 -0.523 -1.710 -1.548
H8 0.727 0.164 -0.228
H9 -1.662 2.803 0.646

## CC(=O)C[C@H](NC(F)F)C(=O)O

Energy above the relaxed shape: 1.693 eV

Positions:
C1 -1.073 -2.887 0.021
C2 -0.264 -1.602 -0.132
O3 0.936 -1.610 -0.248
C4 -0.943 -0.217 0.218
C5 0.020 0.782 0.465
N6 0.960 1.133 -0.552
C7 0.483 2.190 -1.518
F8 1.404 2.558 -2.324
F9 -0.563 1.643 -2.210
C10 0.874 0.464 1.801
O11 0.386 -0.116 2.641
O12 2.095 0.976 1.815
H13 -2.047 -2.726 -0.593
H14 -0.572 -3.600 -0.376
H15 -1.408 -3.068 1.043
H16 -1.699 -0.488 1.030
H17 -1.608 0.019 -0.665
H18 -0.556 1.719 0.799
H19 1.352 0.347 -0.988
H20 0.188 3.019 -0.930
H21 2.234 1.356 0.951

Forces:
C1 -4.877 5.738 0.424
C2 -0.794 0.884 2.283
O3 0.610 -0.484 -0.693
C4 -3.829 -4.735 -1.926
C5 1.965 3.686 3.139
N6 -0.455 3.470 -1.346
C7 -0.702 -3.650 3.173
F8 1.772 0.259 -1.852
F9 0.008 0.717 -0.420
C10 0.886 3.048 -6.017
O11 -2.539 -3.542 5.492
O12 0.375 -0.109 0.864
H13 1.453 -0.401 0.975
H14 3.218 -4.932 -2.283
H15 0.383 0.161 -0.034
H16 1.277 0.819 -0.649
H17 0.680 -0.004 0.792
H18 0.933 -0.898 -0.592
H19 0.432 -1.192 -0.878
H20 -0.904 0.821 0.437
H21 0.107 0.343 -0.891

## O=C(O)CCC[C@H](Cl)CC(=O)O

Energy above the relaxed shape: 1.187 eV

Positions:
O1 -3.478 -0.067 -2.029
C2 -2.869 -1.063 -1.906
O3 -3.228 -2.356 -2.410
C4 -1.478 -1.147 -1.350
C5 -1.012 0.161 -0.850
C6 0.343 0.034 -0.137
C7 0.920 1.298 0.407
Cl8 1.253 2.497 -0.966
C9 2.190 1.131 1.251
C10 2.009 0.489 2.478
O11 0.908 0.154 3.000
O12 3.105 0.171 3.081
H13 -4.100 -2.127 -2.857
H14 -0.726 -1.593 -2.093
H15 -1.536 -1.938 -0.554
H16 -0.872 0.822 -1.687
H17 -1.686 0.529 -0.065
H18 0.314 -0.806 0.603
H19 1.129 -0.366 -0.926
H20 0.167 1.703 1.009
H21 2.921 0.597 0.638
H22 2.700 2.078 1.462
H23 2.908 -0.274 3.961

Forces:
O1 -1.688 0.943 -0.215
C2 2.245 -3.072 -1.189
O3 -1.823 2.908 -0.072
C4 0.573 -2.364 0.031
C5 1.203 0.376 1.708
C6 2.020 -2.464 -2.405
C7 0.731 0.182 -0.148
Cl8 -0.154 -0.748 0.924
C9 0.622 1.742 -3.805
C10 -5.110 -3.059 4.037
O11 2.313 1.213 -1.593
O12 2.284 -0.900 2.231
H13 1.330 -0.829 0.656
H14 -1.362 0.644 0.704
H15 0.187 0.717 -0.413
H16 -0.420 0.651 -0.058
H17 -0.223 0.333 -0.674
H18 -0.082 1.040 -0.111
H19 -1.361 0.623 1.249
H20 -1.002 1.258 0.835
H21 0.075 -0.157 0.171
H22 -0.332 0.134 -0.197
H23 -0.029 0.829 -1.667

## COP(=O)(CC(=O)OCC(C)C)OC

Energy above the relaxed shape: 0.725 eV

Positions:
C1 4.497 1.717 -0.989
O2 3.207 1.294 -1.456
P3 2.304 0.290 -0.601
O4 2.119 0.650 0.808
C5 0.870 0.214 -1.658
C6 -0.155 -0.647 -0.975
O7 -0.064 -1.769 -0.786
O8 -1.181 0.054 -0.579
C9 -2.238 -0.627 0.152
C10 -3.322 0.340 0.535
C11 -2.807 1.405 1.499
C12 -4.454 -0.467 1.202
O13 3.129 -1.042 -0.874
C14 3.092 -2.138 0.124
H15 4.421 2.069 0.051
H16 5.204 0.888 -1.074
H17 4.834 2.484 -1.579
H18 1.165 -0.183 -2.593
H19 0.532 1.257 -1.742
H20 -1.733 -1.106 1.015
H21 -2.576 -1.497 -0.458
H22 -3.689 0.791 -0.358
H23 -1.963 1.958 0.989
H24 -2.445 0.994 2.406
H25 -3.580 2.079 1.724
H26 -4.127 -0.939 2.160
H27 -4.831 -1.262 0.564
H28 -5.253 0.184 1.470
H29 3.965 -2.679 -0.016
H30 2.173 -2.710 -0.096
H31 2.963 -1.707 1.116

Forces:
C1 -0.790 -1.985 1.846
O2 -0.468 0.244 -0.024
P3 2.075 0.431 -0.216
O4 -0.322 -0.304 -0.400
C5 -0.321 1.186 1.167
C6 -0.335 4.949 -1.063
O7 1.078 -6.738 0.822
O8 -1.865 1.828 0.349
C9 1.257 -1.506 -0.201
C10 0.151 -0.960 1.344
C11 1.504 0.217 -2.240
C12 0.922 -0.515 0.441
O13 -0.160 -0.716 1.032
C14 -2.761 1.622 -0.593
H15 0.079 -0.247 -0.309
H16 -0.122 0.025 0.201
H17 0.470 1.834 -1.551
H18 0.220 -0.414 -0.920
H19 -0.051 -0.456 -0.168
H20 -0.458 0.407 -0.082
H21 -0.046 0.810 0.200
H22 -0.353 0.462 -0.691
H23 -0.890 -0.445 0.749
H24 0.406 -0.580 0.841
H25 -0.991 1.040 0.304
H26 0.030 0.320 -0.732
H27 -0.070 0.004 -0.110
H28 -0.730 0.508 0.062
H29 1.472 -0.942 -0.097
H30 0.679 -0.020 0.086
H31 0.397 -0.057 -0.045

## CCSCC(F)F

Energy above the relaxed shape: 0.193 eV

Positions:
C1 1.667 -1.140 -0.199
C2 0.934 -0.641 1.028
S3 0.457 1.093 0.970
C4 -0.523 1.252 -0.434
C5 -1.943 0.676 -0.235
F6 -1.853 -0.711 -0.173
F7 -2.705 1.016 -1.303
H8 1.016 -1.094 -1.069
H9 2.518 -0.528 -0.458
H10 1.944 -2.195 -0.102
H11 1.586 -0.714 1.893
H12 0.072 -1.236 1.208
H13 -0.640 2.336 -0.587
H14 -0.121 0.796 -1.322
H15 -2.377 1.066 0.698

Forces:
C1 -0.466 -0.195 -0.517
C2 0.695 0.080 -0.290
S3 1.329 0.191 1.603
C4 -2.141 0.042 -0.820
C5 1.273 0.085 0.119
F6 -0.407 1.127 -0.113
F7 -0.120 -0.362 0.248
H8 -0.178 -0.056 -0.074
H9 0.426 0.056 0.217
H10 0.132 0.271 0.148
H11 -0.019 0.133 0.184
H12 -0.705 -0.510 0.211
H13 0.055 -0.377 -0.110
H14 0.312 -0.042 -0.409
H15 -0.189 -0.444 -0.399

## N[C@H]1C(=O)NC(=O)[C@H]1Oc1ccccc1

Energy above the relaxed shape: 6.604 eV

Positions:
N1 1.066 2.536 -1.492
C2 0.338 1.319 -2.217
C3 1.115 0.375 -2.958
O4 2.127 0.706 -3.650
N5 0.476 -0.912 -3.020
C6 -0.516 -0.935 -1.982
O7 -1.193 -1.871 -1.786
C8 -0.505 0.375 -1.139
O9 0.513 0.130 -0.136
C10 -0.020 -0.226 1.147
C11 -1.318 -0.812 1.345
C12 -1.690 -1.192 2.421
C13 -0.819 -1.100 3.718
C14 0.448 -0.431 3.483
C15 0.917 -0.038 2.211
H16 1.684 1.943 -0.764
H17 1.557 2.913 -2.110
H18 -0.466 1.653 -2.640
H19 0.642 -1.723 -3.658
H20 -1.283 0.732 -0.703
H21 -1.875 -1.076 0.260
H22 -2.533 -1.667 2.632
H23 -1.026 -1.352 4.570
H24 1.198 -0.352 4.397
H25 1.776 0.339 2.041

Forces:
N1 -5.447 -8.944 7.561
C2 1.848 0.481 7.295
C3 3.831 -1.146 -5.199
O4 -2.987 -1.367 2.424
N5 -0.357 2.008 1.643
C6 1.141 1.199 -1.132
O7 -1.797 -2.188 0.562
C8 9.361 -1.985 -3.952
O9 -1.779 -0.546 1.531
C10 2.300 0.519 0.380
C11 3.940 3.502 -14.826
C12 0.831 -2.600 14.595
C13 3.936 5.132 -13.333
C14 -0.033 -1.547 2.620
C15 -8.505 -3.087 -0.074
H16 -1.457 2.265 -2.210
H17 5.836 4.007 -6.620
H18 -4.044 2.384 -3.744
H19 0.044 1.334 1.016
H20 -5.311 2.199 1.980
H21 1.106 0.736 3.314
H22 -3.742 -1.912 0.290
H23 -2.832 -2.961 8.887
H24 -1.696 -0.038 -1.962
H25 5.813 2.551 -1.045

## CC(=O)CCN(C)/C=C\CC(=O)O

Energy above the relaxed shape: 2.508 eV

Positions:
C1 2.353 1.469 0.427
C2 0.950 1.870 0.739
O3 0.484 1.717 1.825
C4 -0.011 2.310 -0.374
C5 -0.248 1.150 -1.439
N6 -0.706 -0.028 -0.702
C7 -1.958 0.161 -0.130
C8 -0.616 -1.261 -1.418
C9 -0.516 -2.414 -0.854
C10 -0.408 -2.676 0.552
C11 0.444 -1.603 1.365
O12 1.611 -1.435 1.198
O13 -0.318 -1.057 2.247
H14 2.312 0.536 -0.101
H15 2.794 2.241 -0.220
H16 2.932 1.434 1.258
H17 -0.804 2.622 0.045
H18 0.538 3.118 -0.967
H19 0.795 0.876 -1.961
H20 -0.929 1.553 -2.136
H21 -2.732 0.399 -0.887
H22 -2.446 -0.771 0.346
H23 -1.983 0.832 0.666
H24 -0.516 -1.138 -2.524
H25 -0.336 -3.359 -1.567
H26 -1.329 -2.799 0.968
H27 0.141 -3.719 0.790
H28 0.253 -0.179 2.669

Forces:
C1 -1.246 1.664 -2.744
C2 -0.368 -0.588 -1.894
O3 -0.703 -0.118 2.366
C4 7.836 -1.962 -4.565
C5 3.311 -0.367 1.829
N6 1.554 -0.859 -0.992
C7 -3.774 -2.270 0.296
C8 0.451 3.363 -2.561
C9 1.329 -4.734 -2.378
C10 4.260 -1.719 2.095
C11 -1.234 -2.540 -2.054
O12 1.085 0.475 -0.099
O13 1.256 4.673 3.177
H14 0.174 -0.506 -0.165
H15 -0.084 -0.317 -0.158
H16 1.448 -0.523 2.577
H17 -5.828 2.292 2.704
H18 -1.008 -0.673 0.772
H19 -2.405 0.688 1.066
H20 -1.030 0.103 -1.209
H21 0.153 0.479 0.122
H22 1.369 0.980 -0.729
H23 0.174 1.500 1.068
H24 -0.267 -0.300 0.899
H25 -0.674 2.312 1.524
H26 -2.629 -0.064 1.496
H27 -1.035 2.300 -0.802
H28 -2.114 -3.290 -1.642

## C=C[C@H](F)CCC(C)=O

Energy above the relaxed shape: 2.343 eV

Positions:
C1 -1.859 -1.532 2.845
C2 -1.418 -0.440 2.000
C3 -0.837 -0.519 0.784
F4 -0.594 -1.850 0.333
C5 0.538 0.179 0.721
C6 1.267 0.244 -0.590
C7 0.622 1.038 -1.596
C8 1.109 1.061 -3.027
O9 -0.351 1.934 -1.234
H10 -1.592 -2.522 2.348
H11 -2.283 -1.388 3.749
H12 -1.664 0.584 2.507
H13 -1.447 -0.013 0.065
H14 0.360 1.222 1.141
H15 1.220 -0.338 1.501
H16 2.274 0.488 -0.480
H17 1.220 -0.852 -1.000
H18 0.677 0.154 -3.491
H19 2.164 0.974 -3.047
H20 0.649 1.843 -3.653

Forces:
C1 3.823 1.297 -7.239
C2 -4.754 -1.354 9.820
C3 3.833 -0.271 -5.099
F4 -0.607 0.602 0.369
C5 0.703 0.993 3.139
C6 -2.040 -4.125 -0.188
C7 -5.008 6.960 0.022
C8 -2.225 -0.947 0.043
O9 4.570 -4.731 -1.814
H10 -0.795 1.095 1.390
H11 -1.255 0.302 2.574
H12 0.744 -1.663 -1.584
H13 -0.526 -0.005 -0.878
H14 0.316 -1.160 -0.633
H15 -1.070 0.659 -1.199
H16 1.693 0.463 0.128
H17 0.502 1.646 0.496
H18 0.478 -0.036 0.194
H19 1.002 0.146 -0.323
H20 0.617 0.131 0.783